**Computed bonds broken and formed (gas phase, 298.15 K, bond dissociation enthalpies in kJ/mol, from a machine-learned potential, ±2 kJ/mol)**

Cc1cccc(C)c1Cc1ccccc1 + OO (hydrogen peroxide) -> Oc1ccccc1 (phenol) + Cc1cccc(C)c1CO; broken C-C in Cc1cccc(C)c1Cc1ccccc1 377.2, O-O in OO (hydrogen peroxide) 209.5; formed C-O in Oc1ccccc1 (phenol) 465.9, C-O in Cc1cccc(C)c1CO 333.2; ΔH 586.7 - 799.1 = -212.4 kJ/mol

Cc1cccc(C=O)c1C + ClCl (chlorine) -> Cl (hydrogen chloride) + Cc1c(C=O)cccc1CCl; broken H-C in Cc1cccc(C=O)c1C 380.3, Cl-Cl in ClCl (chlorine) 242.0; formed H-Cl in Cl (hydrogen chloride) 431.1, C-Cl in Cc1c(C=O)cccc1CCl 303.4; ΔH 622.3 - 734.5 = -112.2 kJ/mol